Tautomers (computed, isolated molecules, 298.15 K, machine-learned potential, ±3 kJ/mol):

tautomer A,tautomer B,ΔH (A to B) (kJ/mol),ΔG (A to B) (kJ/mol)
Oc1cc2cccc(F)c2[nH]1,O=C1Cc2cccc(F)c2N1,-52,-51
Oc1cc2cccc(F)c2[nH]1,OC1=Nc2c(F)cccc2C1,-3,-1
Sc1cc2cccc(C3CC3)c2[nH]1,S=C1Cc2cccc(C3CC3)c2N1,-11,-9
Sc1cc2cccc(C3CC3)c2[nH]1,SC1=Nc2c(cccc2C2CC2)C1,21,22
Sc1cc2cccc(S)c2[nH]1,SC1=Nc2c(S)cccc2C1,19,21
Sc1cc2cccc(S)c2[nH]1,S=C1Cc2cccc(S)c2N1,-7,-5
C#Cc1ccc2cccc(C(C)=O)c2c1,C#Cc1ccc2cccc(C(=C)O)c2c1,47,47
C#Cc1ccc2cccc(NC(C)=O)c2c1,C#Cc1ccc2cccc(NC(=C)O)c2c1,98,101
C#Cc1ccc2cccc(NC(C)=O)c2c1,C#Cc1ccc2cccc(N=C(C)O)c2c1,35,38
C#Cc1cccc2ccc(C(C)=O)cc12,C#Cc1cccc2ccc(C(=C)O)cc12,54,55
C#Cc1cccc2ccc(NC(C)=O)cc12,C#Cc1cccc2ccc(NC(=C)O)cc12,99,102
C#Cc1cccc2ccc(NC(C)=O)cc12,C#Cc1cccc2ccc(N=C(C)O)cc12,40,42
C#Cc1cccc2ccc(O)cc12,C#Cc1cccc2c1CC(=O)C=C2,39,36
C#Cc1cccc2ccc(S)cc12,C#Cc1cccc2c1CC(=S)C=C2,65,68
C=Cc1ccc2cccc(C(C)=O)c2c1,C=Cc1ccc2cccc(C(=C)O)c2c1,47,47
C=Cc1ccc2cccc(C(N)=O)c2c1,C=Cc1ccc2cccc(C(=N)O)c2c1,53,54